Calculated positions (Å), relaxed molecules. Atoms in the order of the SMILES, hydrogens last

N[C@@H]1C(=O)NC(=O)[C@@H]1B(O)O

18
N[C@@H]1C(=O)NC(=O)[C@@H]1B(O)O
N 0.003 1.793 -0.431
C 0.369 0.902 0.666
C 1.867 0.663 0.501
O 2.752 1.456 0.687
N 2.030 -0.626 0.020
C 0.851 -1.324 -0.111
O 0.751 -2.424 -0.610
C -0.255 -0.485 0.484
B -1.623 -0.612 -0.316
O -1.894 -1.680 -1.096
O -2.556 0.364 -0.135
H 0.534 2.653 -0.362
H -0.981 2.020 -0.373
H 0.180 1.314 1.661
H 2.917 -0.986 -0.295
H -0.448 -0.927 1.470
H -1.137 -2.282 -1.134
H -3.359 0.178 -0.627

Bonds of each atom but hydrogen, with their lengths:
N1: C2 1.460, H12 1.013, H13 1.012
C2: N1 1.460, C3 1.526, C8 1.532, H14 1.093
C3: C2 1.526, O4 1.203, N5 1.385
O4: C3 1.203
N5: C3 1.385, C6 1.376, H15 1.008
C6: N5 1.376, O7 1.212, C8 1.510
O7: C6 1.212
C8: C2 1.532, C6 1.510, B9 1.590, H16 1.098
B9: C8 1.590, O10 1.350, O11 1.362
O10: B9 1.350, H17 0.968
O11: B9 1.362, H18 0.960

C=C[C@@H](CC(=O)O)S/C=C/C1CCC1

30
C=C[C@@H](CC(=O)O)S/C=C/C1CCC1
C 0.093 -0.075 -2.777
C 0.554 0.981 -2.110
C 1.782 0.949 -1.262
C 2.800 2.008 -1.687
C 3.243 1.820 -3.112
O 3.183 2.648 -3.980
O 3.745 0.583 -3.321
S 1.384 1.298 0.485
C 0.382 -0.091 0.848
C -0.735 -0.007 1.577
C -1.534 -1.179 2.011
C -3.061 -1.180 1.740
C -3.260 -1.876 3.104
C -1.874 -1.336 3.517
H 0.605 -1.028 -2.736
H -0.800 -0.014 -3.382
H 0.031 1.931 -2.153
H 2.243 -0.038 -1.310
H 2.375 3.006 -1.605
H 3.678 1.945 -1.041
H 3.998 0.549 -4.252
H 0.755 -1.053 0.512
H -1.090 0.973 1.886
H -1.090 -2.103 1.636
H -3.413 -1.680 0.841
H -3.449 -0.162 1.759
H -3.244 -2.959 2.998
H -4.119 -1.588 3.703
H -1.224 -1.966 4.119
H -1.959 -0.356 3.988

Bonds of each atom but hydrogen, with their lengths:
C1: C2 1.331, H15 1.083, H16 1.080
C2: C1 1.331, C3 1.493, H17 1.085
C3: C2 1.493, C4 1.529, S8 1.825, H18 1.090
C4: C3 1.529, C5 1.504, H19 1.088, H20 1.092
C5: C4 1.504, O6 1.201, O7 1.351
O6: C5 1.201
O7: C5 1.351, H21 0.965
S8: C3 1.825, C9 1.751
C9: S8 1.751, C10 1.336, H22 1.085
C10: C9 1.336, C11 1.483, H23 1.087
C11: C10 1.483, C12 1.551, C14 1.552, H24 1.092
C12: C11 1.551, C13 1.544, H25 1.087, H26 1.090
C13: C12 1.544, C14 1.544, H27 1.088, H28 1.086
C14: C11 1.552, C13 1.544, H29 1.087, H30 1.091

C3 [C@@H]: H18, C4, S8 clockwise seen from C2
C9=C10 E: S8 and C11 on opposite sides